Computed positions (Å), relaxed molecules. Atoms in no particular order

atom x y z
O1 -0.870 1.798 -0.319
C2 0.791 -0.422 0.276
H3 2.198 -2.856 -2.239
C4 -0.726 2.287 2.358
H5 -0.586 2.478 3.411
O6 -0.573 -0.473 0.126
C7 1.966 -3.370 -1.305
F8 -1.031 2.985 -2.110
H9 2.892 -3.543 -0.749
C10 -1.513 1.919 -1.494
H11 1.223 0.478 0.684
F12 -2.830 2.092 -1.328
C13 -1.015 1.063 1.928
C14 -1.253 0.686 0.497
H15 -2.302 0.458 0.323
H16 2.631 -1.394 0.061
C17 1.557 -1.455 -0.067
F18 -1.359 0.864 -2.287
H19 1.495 -4.322 -1.522
O20 1.045 -2.623 -0.531
H21 -0.624 3.114 1.672
H22 -1.116 0.235 2.617

SMILES: C=C[C@H](O/C=C\OC)OC(F)(F)F

atom x y z
C1 -0.310 -0.283 0.031
H2 -2.989 0.223 1.961
C3 1.520 1.178 -0.869
H4 2.316 -1.098 -1.543
C5 -0.916 0.134 1.184
H6 1.306 1.952 -0.137
C7 1.155 -0.182 -0.306
S8 -1.453 -0.878 -1.100
O9 1.942 -0.347 0.848
C10 -2.327 -0.034 1.150
C11 -2.755 -0.567 -0.034
H12 1.698 -1.193 1.236
H13 2.586 1.200 -1.099
O14 1.410 -1.208 -1.239
H15 -3.762 -0.810 -0.327
H16 -0.365 0.544 2.016
H17 0.946 1.367 -1.773

SMILES: CC(O)(O)c1cccs1

atom x y z
H1 3.919 -0.095 2.610
C2 -4.386 -1.311 -1.889
F3 4.583 2.113 1.461
H4 -0.949 0.647 -1.100
C5 -0.123 -0.736 0.442
C6 -1.121 -0.266 -0.547
C7 1.118 0.065 0.672
H8 -2.390 -1.882 -0.187
C9 -2.245 -0.971 -0.758
H10 0.720 1.658 -0.729
H11 -5.144 -1.009 -2.597
C12 3.204 0.265 1.886
C13 1.402 1.257 0.003
O14 -0.304 -1.768 1.067
C15 3.451 1.444 1.202
H16 1.797 -1.341 2.125
C17 2.575 1.956 0.264
H18 2.811 2.880 -0.242
H19 -4.555 -2.222 -1.332
H20 -3.120 0.323 -2.267
C21 -3.275 -0.588 -1.701
C22 2.031 -0.419 1.614

SMILES: C=C/C=C/C(=O)c1ccc(F)cc1

atom x y z
C1 1.826 1.031 -0.884
C2 0.990 0.847 0.377
H3 -2.613 -1.460 -1.672
H4 -2.735 0.292 -1.494
C5 -0.288 -1.782 -0.262
H6 -1.052 0.587 1.000
H7 0.612 1.893 2.242
H8 -2.862 -0.750 -0.072
H9 2.235 2.140 1.594
H10 -0.365 -0.396 -1.804
H11 0.857 2.952 0.852
N12 -0.842 -2.068 1.026
N13 -0.004 -4.053 2.014
C14 1.186 2.024 1.325
H15 1.789 0.155 -1.531
H16 1.471 1.894 -1.453
H17 2.870 1.209 -0.628
C18 -0.848 -0.506 -0.834
C19 -0.496 0.684 0.064
H20 1.335 -0.058 0.887
O21 0.528 -2.489 -0.796
H22 -0.859 1.591 -0.429
N23 -0.375 -3.121 1.509
C24 -2.358 -0.618 -1.029

SMILES: CC(C)C[C@H](C)C(=O)N=[N+]=[N-]

atom x y z
C1 0.196 -0.065 -2.196
C2 1.814 2.116 1.645
O3 0.542 1.677 2.154
H4 2.092 1.526 0.773
S5 -0.705 1.867 1.202
C6 0.000 0.951 -1.268
H7 0.087 -2.167 -2.584
O8 -1.822 1.531 2.008
C9 -0.732 -0.709 0.346
C10 -0.070 -1.385 -1.853
H11 -1.910 -3.369 -0.450
C12 -0.539 -1.726 -0.583
H13 2.519 1.944 2.450
H14 -0.695 -3.344 0.821
C15 -0.461 0.612 -0.003
H16 0.554 0.174 -3.187
H17 -1.102 -0.930 1.339
H18 1.767 3.170 1.390
O19 -0.600 3.133 0.556
H20 -0.255 -3.842 -0.815
C21 -0.864 -3.151 -0.236
H22 0.186 1.987 -1.512

SMILES: COS(=O)(=O)c1cccc(C)c1

atom x y z
H1 0.027 1.259 3.183
H2 -0.366 0.008 -1.452
H3 -0.964 -0.697 2.236
C4 -0.705 -0.389 1.231
H5 1.601 6.001 1.910
H6 3.009 5.193 1.220
H7 -1.580 -2.124 0.454
C8 -1.088 -1.784 -2.200
S9 -1.867 -3.364 -2.004
H10 0.293 1.227 0.141
H11 0.354 -4.173 -1.661
C12 -0.813 -0.943 -1.190
C13 -1.062 -1.206 0.213
H14 -0.910 -1.523 -3.237
C15 0.313 1.610 2.199
H16 -0.720 -5.373 -2.440
H17 -0.057 -4.025 -3.403
C18 2.302 5.178 2.047
O19 -2.805 -3.508 -3.141
C20 0.000 0.865 1.117
C21 -0.409 -4.331 -2.420
C22 1.005 2.848 2.129
H23 2.850 5.349 2.970
C24 1.593 3.905 2.096

SMILES: CC#C/C=C/C=C\C=C/[S@](C)=O